**Vibrations, computed (isolated molecules, harmonic)**

**O=S(=O)(NC1CCOCC1)c1nccnn1, C8H12N4O3S**

Harmonic vibrations (cm^-1): 29, 32, 53, 109, 113, 132, 194, 218, 263, 284, 306, 338, 360, 380, 410, 459, 482, 498, 529, 536, 579, 633, 648, 683, 788, 811, 825, 847, 886, 889, 904, 928, 1001, 1010, 1026, 1032, 1035, 1064, 1067, 1102, 1105, 1153, 1164, 1172, 1204, 1217, 1253, 1262, 1286, 1326, 1336, 1369, 1372, 1380, 1395, 1403, 1409, 1427, 1434, 1458, 1477, 1490, 1505, 1515, 1572, 1585, 2979, 3009, 3044, 3049, 3059, 3101, 3112, 3115, 3120, 3188, 3212, 3569
Zero-point energy: 137.7 kcal/mol
Entropy at 298.15 K (vibrations below 60 cm^-1 counted as 60): 495.2 J/(mol K)
Rotational constants (GHz): 0.983, 0.312, 0.267

**O=S(=O)(N[C@@H]1CCOCN1)[C@@H]1C[C@H]2CNCN[C@@H]2CO1, C11H22N4O4S**

Harmonic vibrations (cm^-1): 20, 33, 43, 60, 100, 104, 142, 171, 200, 217, 239, 251, 264, 271, 309, 336, 360, 369, 382, 403, 416, 437, 476, 484, 490, 506, 529, 562, 585, 606, 636, 665, 705, 758, 813, 832, 835, 843, 871, 912, 916, 936, 940, 950, 969, 979, 999, 1026, 1042, 1059, 1068, 1089, 1100, 1115, 1123, 1129, 1141, 1147, 1166, 1171, 1178, 1187, 1197, 1208, 1211, 1248, 1249, 1279, 1285, 1298, 1311, 1312, 1326, 1344, 1346, 1348, 1357, 1363, 1372, 1381, 1384, 1394, 1400, 1403, 1421, 1431, 1440, 1462, 1470, 1475, 1492, 1497, 1502, 1505, 1508, 1509, 1510, 1526, 2898, 2907, 2962, 2985, 3012, 3015, 3019, 3024, 3042, 3054, 3065, 3093, 3101, 3106, 3106, 3112, 3120, 3122, 3490, 3508, 3515, 3588
Zero-point energy: 227.7 kcal/mol
Entropy at 298.15 K (vibrations below 60 cm^-1 counted as 60): 569.6 J/(mol K)
Rotational constants (GHz): 0.546, 0.184, 0.155

**O=S(=O)(N[C@@H]1CCOCN1)[C@@H]1C[C@H]2CNCN[C@H]2CO1, C11H22N4O4S**

Harmonic vibrations (cm^-1): 24, 35, 41, 65, 104, 110, 136, 165, 185, 220, 239, 253, 274, 282, 300, 318, 347, 375, 387, 390, 421, 462, 476, 491, 517, 528, 540, 567, 580, 613, 663, 667, 713, 798, 800, 823, 830, 857, 869, 903, 911, 923, 953, 961, 968, 981, 996, 1012, 1019, 1044, 1067, 1069, 1096, 1099, 1107, 1122, 1147, 1153, 1156, 1172, 1187, 1191, 1194, 1204, 1217, 1249, 1260, 1274, 1278, 1290, 1304, 1315, 1323, 1340, 1346, 1349, 1362, 1371, 1383, 1386, 1388, 1390, 1394, 1402, 1404, 1422, 1440, 1454, 1471, 1474, 1482, 1489, 1498, 1502, 1504, 1508, 1511, 1526, 2912, 2932, 2959, 2982, 3003, 3016, 3028, 3036, 3049, 3050, 3065, 3089, 3106, 3107, 3113, 3117, 3118, 3128, 3500, 3503, 3528, 3548
Zero-point energy: 227.7 kcal/mol
Entropy at 298.15 K (vibrations below 60 cm^-1 counted as 60): 567.9 J/(mol K)
Rotational constants (GHz): 0.685, 0.164, 0.152

**O=S(=O)(N[C@@H]1CCOCN1)[C@H]1C[C@@H]2CNCN[C@@H]2CO1, C11H22N4O4S**

Harmonic vibrations (cm^-1): 36, 42, 62, 81, 107, 120, 153, 169, 185, 211, 233, 244, 264, 285, 302, 349, 352, 365, 380, 392, 427, 462, 498, 510, 522, 542, 558, 585, 633, 664, 667, 702, 713, 739, 761, 789, 823, 842, 866, 882, 887, 901, 905, 943, 949, 981, 987, 989, 1016, 1053, 1064, 1066, 1077, 1084, 1106, 1109, 1141, 1154, 1161, 1170, 1173, 1178, 1194, 1208, 1236, 1240, 1249, 1280, 1289, 1307, 1314, 1324, 1329, 1337, 1341, 1362, 1369, 1376, 1379, 1382, 1387, 1398, 1405, 1410, 1419, 1424, 1427, 1471, 1479, 1483, 1489, 1493, 1496, 1501, 1503, 1518, 1525, 1534, 2994, 3019, 3026, 3032, 3038, 3039, 3051, 3061, 3074, 3076, 3076, 3086, 3094, 3104, 3117, 3123, 3135, 3142, 3500, 3510, 3527, 3562
Zero-point energy: 228.5 kcal/mol
Entropy at 298.15 K (vibrations below 60 cm^-1 counted as 60): 562.5 J/(mol K)
Rotational constants (GHz): 0.596, 0.205, 0.173